## Proton affinities, computed (gas phase, 298.15 K, from a machine-learned potential, ±0.02 eV)

### C#CCC(=O)c1cccc(Br)c1

| ion formed | atom | proton affinity (eV) |
| --- | --- | --- |
| C#CCC(=[OH+])c1cccc(Br)c1 | O | 8.884 |

### CC(C)C1CCC(c2ccc(N)cc2)C1=O

| ion formed | atom | proton affinity (eV) |
| --- | --- | --- |
| CC(C)C1CCC(c2ccc([NH3+])cc2)C1=O | N | 9.288 |
| CC(C)C1CCC(c2ccc(N)cc2)C1=[OH+] | O | 9.209 |

### CC(=O)Oc1c(N)cccc1C#N

| ion formed | atom | proton affinity (eV) |
| --- | --- | --- |
| CC(=O)Oc1c([NH3+])cccc1C#N | N | 9.021 |
| CC(=O)Oc1c(N)cccc1C#[NH+] | N | 8.673 |
| CC(=[OH+])Oc1c(N)cccc1C#N | O | 8.417 |

### CC(=O)OC1CCN(F)C1

| ion formed | atom | proton affinity (eV) |
| --- | --- | --- |
| CC(=O)OC1CC[NH+](F)C1 | N | 9.291 |
| CC(=O)[OH+]C1CCN(F)C1 | O | 8.079 |

### COCC1NC1CO

| ion formed | atom | proton affinity (eV) |
| --- | --- | --- |
| COCC1[NH2+]C1CO | N | 9.997 |
| C[OH+]CC1NC1CO | O | 9.088 |

### CC#CCC(=O)OC(=O)CCl

| ion formed | atom | proton affinity (eV) |
| --- | --- | --- |
| CC#CCC(=[OH+])OC(=O)CCl | O | 8.527 |
| CC#CCC(=O)OC(=[OH+])CCl | O | 8.334 |